# Calculated geometry (isolated molecules, Å, at the energy minimum)

35
C10H19N3O2Si
N -0.781 0.305 -3.681
C -0.671 1.349 -1.442
H -1.877 1.214 2.950
C 1.816 -0.933 1.575
H -0.416 3.026 -2.692
C 0.477 -1.388 0.997
H -2.453 -1.501 -0.317
H -0.842 -0.725 -1.989
N -0.546 2.565 0.455
O 0.552 -1.747 -0.388
H 2.524 0.059 -0.213
H 2.521 -1.769 1.566
H 1.815 1.153 0.967
C -1.025 0.542 2.844
C -0.777 0.274 -2.398
Si -0.955 -0.147 1.118
H -2.701 -1.879 1.387
C 1.357 -2.877 -0.644
H 0.157 -2.279 1.563
H 1.057 -3.720 -0.013
C -0.411 3.354 -0.588
H 1.212 -3.142 -1.688
C -0.713 1.287 -0.056
C -2.519 -1.067 0.681
H -0.264 4.420 -0.551
H -0.679 1.484 -5.124
H 2.416 -2.671 -0.476
C 2.429 0.260 0.854
H 1.654 -0.694 2.628
H -0.128 1.119 3.069
H -3.380 -0.399 0.703
N -0.480 2.675 -1.753
H 3.420 0.481 1.249
O -0.663 1.626 -4.176
H -1.123 -0.256 3.582

Structure: CC[C@H](OC)[Si](C)(C)c1nc[nH]c1/C=N\O

32
C13H9ClF3N5O
O -3.019 0.346 3.247
Cl -0.529 0.572 4.708
C 1.237 0.011 -1.551
H 2.426 0.318 -3.325
N 1.679 0.533 2.713
H 0.777 -1.098 -4.141
C 2.653 0.629 1.868
H -0.915 -0.609 -3.969
H 0.348 0.620 -3.971
C 0.162 0.223 0.787
N 0.147 -0.485 -2.207
C 0.101 -0.389 -3.650
F -4.582 1.252 1.931
C 2.391 0.385 -2.250
H -0.195 -1.915 -0.705
C 0.421 0.380 2.175
C 3.546 0.761 -1.571
C 1.287 0.210 -0.131
N -2.120 0.222 1.114
F -4.471 -0.892 2.081
H 4.435 1.007 -2.138
C -0.556 -1.652 -1.693
N -1.085 0.169 0.298
C 2.533 0.538 0.432
C -1.935 0.316 2.417
N 3.663 0.795 -0.252
H -1.625 -1.468 -1.635
C -4.280 0.244 2.732
F -5.098 0.274 3.769
H 3.651 0.792 2.256
H -0.362 -2.498 -2.360
C -0.685 0.407 3.021

Structure: CN(C)c1ccnc2cnc3c(Cl)c(OC(F)(F)F)nnc3c12

28
C11H13FN2O
C -1.087 -0.809 -1.166
H -2.035 3.478 -2.811
C -1.810 2.846 -1.965
C -1.426 2.634 0.418
H -1.672 1.028 -3.087
C 1.532 -1.677 1.282
O 0.428 -2.507 3.220
C -1.715 3.396 -0.702
H -1.202 -1.078 -2.217
H 2.197 -1.386 -1.369
C 0.382 -1.623 0.575
H 2.673 -2.718 4.194
H -1.362 3.107 1.386
C -1.606 1.476 -2.104
C -1.229 1.269 0.258
H 2.480 -1.352 0.880
C -1.319 0.675 -1.003
F -1.905 4.717 -0.553
C 1.363 -0.688 -1.421
C 1.465 -2.183 2.659
H 1.680 0.272 -1.002
H 1.096 -0.541 -2.465
N 0.227 -1.238 -0.718
N 2.668 -2.231 3.316
H -1.825 -1.375 -0.598
H 3.522 -2.211 2.791
H -0.996 0.664 1.124
H -0.523 -1.944 1.078

Structure: CN(/C=C/C(N)=O)Cc1ccc(F)cc1